Conformers (computed, gas phase, atoms numbered as in the SMILES, hydrogens last, ±0.4 kJ/mol)

C#Cc1c(CSc2cnsc2S(N)(=O)=O)noc1OC(F)(F)F:

| conformer | shape | relative energy (kJ/mol) |
| --- | --- | --- |
| 1 | C3-C4-C5-S6 -96°; C4-C5-S6-C7 65°; C5-S6-C7-C8 70°; S10-C11-S12-N13 -127°; C11-S12-N13-H28 -66° | 0.0 |
| 2 | C3-C4-C5-S6 76°; C4-C5-S6-C7 68°; C5-S6-C7-C8 76°; S10-C11-S12-N13 133°; C11-S12-N13-H28 66° | 3.5 |
| 3 | C3-C4-C5-S6 -100°; C4-C5-S6-C7 60°; C5-S6-C7-C8 87°; S10-C11-S12-N13 168°; C11-S12-N13-H28 70° | 4.3 |
| 4 | C3-C4-C5-S6 -82°; C4-C5-S6-C7 -69°; C5-S6-C7-C8 -73°; S10-C11-S12-N13 2°; C11-S12-N13-H28 -118° | 6.7 |
| 5 | C3-C4-C5-S6 74°; C4-C5-S6-C7 60°; C5-S6-C7-C8 -98°; S10-C11-S12-N13 -116°; C11-S12-N13-H28 119° | 8.6 |

CC(C)(C)c1cnncc1[N+](=O)[O-]:

| conformer | shape | relative energy (kJ/mol) |
| --- | --- | --- |
| 1 | C1-C2-C5-C6 -140°; C9-C10-N11-O12 64° | 0.0 |
| 2 | C1-C2-C5-C6 -68°; C9-C10-N11-O12 -82° | 3.7 |

C(=C(/Oc1ccccc1)C1CC1)/c1ccccc1:

| conformer | shape | relative energy (kJ/mol) |
| --- | --- | --- |
| 1 | C1-C2-O3-C4 -76°; C2-O3-C4-C5 177°; C1-C2-C10-C11 -144°; C2-C1-C13-C14 -24° | 0.0 |
| 2 | C1-C2-O3-C4 -123°; C2-O3-C4-C5 -150°; C1-C2-C10-C11 -29°; C2-C1-C13-C14 -5° | 7.1 |
| 3 | C1-C2-O3-C4 -120°; C2-O3-C4-C5 -156°; C1-C2-C10-C11 -30°; C2-C1-C13-C14 8° | 7.2 |
| 4 | C1-C2-O3-C4 105°; C2-O3-C4-C5 151°; C1-C2-C10-C11 -22°; C2-C1-C13-C14 2° | 8.0 |
| 5 | C1-C2-O3-C4 -101°; C2-O3-C4-C5 29°; C1-C2-C10-C11 22°; C2-C1-C13-C14 -13° | 8.0 |

CCCC(=O)C[SiH3]:

| conformer | shape | relative energy (kJ/mol) |
| --- | --- | --- |
| 1 | C1-C2-C3-C4 -70°; C2-C3-C4-O5 -15°; C3-C4-C6-Si7 -93° | 0.0 |
| 2 | C1-C2-C3-C4 73°; C2-C3-C4-O5 4°; C3-C4-C6-Si7 -91° | 1.7 |
| 3 | C1-C2-C3-C4 -180°; C2-C3-C4-O5 95°; C3-C4-C6-Si7 -93° | 4.4 |
| 4 | C1-C2-C3-C4 -65°; C2-C3-C4-O5 101°; C3-C4-C6-Si7 -95° | 4.8 |

19
CCCC(=O)C[SiH3] conformer 1, 0.0 kJ/mol
C -0.4135 1.8386 -1.4575
C 0.9661 1.1967 -1.4084
C 0.9505 -0.1568 -0.7184
C 0.7157 -0.0777 0.7764
O 0.8190 0.9620 1.3919
C 0.3329 -1.3607 1.4607
Si -1.5403 -1.5302 1.5516
H -0.3757 2.8091 -1.9496
H -1.1166 1.2120 -2.0084
H -0.8053 1.9906 -0.4529
H 1.6566 1.8517 -0.8777
H 1.3514 1.0717 -2.4212
H 1.9066 -0.6752 -0.8452
H 0.1947 -0.8162 -1.1553
H 0.7307 -2.2247 0.9262
H 0.7195 -1.3529 2.4796
H -2.1023 -0.4421 2.3687
H -1.8826 -2.8339 2.1498
H -2.1072 -1.4619 0.1895

19
CCCC(=O)C[SiH3] conformer 2, 1.7 kJ/mol
C -0.9626 2.4014 1.1966
C -0.1580 1.1786 1.6154
C -0.4244 -0.0255 0.7271
C 0.2015 0.0738 -0.6491
O 0.9186 0.9979 -0.9690
C -0.0613 -1.0721 -1.5895
Si 1.2659 -2.3983 -1.4343
H -0.7105 2.6988 0.1807
H -2.0328 2.1931 1.2384
H -0.7623 3.2459 1.8539
H 0.9064 1.4107 1.5815
H -0.3987 0.9148 2.6461
H -1.4987 -0.1880 0.5981
H -0.0413 -0.9465 1.1788
H -1.0307 -1.5313 -1.3919
H -0.0388 -0.6994 -2.6132
H 2.5849 -1.8298 -1.7576
H 1.2851 -2.9195 -0.0526
H 0.9578 -3.5044 -2.3596

19
CCCC(=O)C[SiH3] conformer 3, 4.4 kJ/mol
C 0.0778 -1.7426 -2.3865
C -0.6533 -1.0289 -1.2596
C 0.2455 -0.8280 -0.0371
C -0.5097 -0.1253 1.0664
O -1.0531 -0.7438 1.9576
C -0.5628 1.3774 1.0070
Si 0.8411 2.1300 2.0106
H -0.5694 -1.8797 -3.2513
H 0.9508 -1.1736 -2.7058
H 0.4203 -2.7252 -2.0632
H -1.5302 -1.6039 -0.9583
H -1.0164 -0.0604 -1.6103
H 0.5795 -1.7938 0.3400
H 1.1210 -0.2400 -0.3232
H -1.5046 1.7201 1.4346
H -0.4774 1.7336 -0.0208
H 2.1331 1.6294 1.4993
H 0.8059 3.5979 1.8727
H 0.7021 1.7569 3.4279

19
CCCC(=O)C[SiH3] conformer 4, 4.8 kJ/mol
C -0.6599 -1.5069 2.1339
C -0.2960 -0.0627 1.8202
C -0.8861 0.4206 0.4897
C -0.2984 -0.3421 -0.6745
O -0.8958 -1.2514 -1.2124
C 1.0660 0.0840 -1.1463
Si 0.9083 1.2858 -2.5877
H -0.3068 -2.1852 1.3585
H -0.2255 -1.8190 3.0822
H -1.7411 -1.6240 2.2012
H 0.7901 0.0532 1.8027
H -0.6618 0.5901 2.6134
H -1.9645 0.2676 0.4822
H -0.6786 1.4852 0.3616
H 1.6295 0.5728 -0.3506
H 1.6156 -0.7890 -1.4974
H 0.0816 2.4380 -2.1755
H 0.2747 0.6134 -3.7335
H 2.2488 1.7695 -2.9679